# Conformers (calculated, gas phase, atoms numbered as in the SMILES, hydrogens last, ±0.004 eV)

## C#C[C@@]1(SC)[C@H](CC)O[C@@]2(F)SCC[C@H]12

conformer  shape                               ΔE (eV)
1          C2-C3-S4-C5 35°; C3-C6-C7-C8 179°   0.000
2          C2-C3-S4-C5 -47°; C3-C6-C7-C8 177°  0.014
3          C2-C3-S4-C5 -45°; C3-C6-C7-C8 70°   0.026
4          C2-C3-S4-C5 38°; C3-C6-C7-C8 78°    0.040
5          C2-C3-S4-C5 -45°; C3-C6-C7-C8 -82°  0.108

## C#C[C@@]1(SC)[C@H](CC)O[C@]2(F)SCC[C@@H]12

conformer  shape                               ΔE (eV)
1          C2-C3-S4-C5 -58°; C3-C6-C7-C8 179°  0.000
2          C2-C3-S4-C5 -60°; C3-C6-C7-C8 79°   0.033
3          C2-C3-S4-C5 46°; C3-C6-C7-C8 -70°   0.046
4          C2-C3-S4-C5 -49°; C3-C6-C7-C8 -69°  0.054
5          C2-C3-S4-C5 28°; C3-C6-C7-C8 80°    0.073

## CC(=O)Oc1cc(F)[nH]n1

conformer  shape                               ΔE (eV)
1          C1-C2-O4-C5 -180°; C2-O4-C5-C6 -1°  0.000
2          C1-C2-O4-C5 -7°; C2-O4-C5-C6 117°   0.152

## CC(=O)Oc1ccc(Cl)[nH]1

conformer  shape                                                                ΔE (eV)
1          C1-C2-O4-C5 180°; C2-O4-C5-C6 179°; hydrogen bond N10-H···O3 2.04 Å  0.000
2          C1-C2-O4-C5 180°; C2-O4-C5-C6 1°                                     0.072
3          C1-C2-O4-C5 0°; C2-O4-C5-C6 -86°                                     0.215

## COCc1ccc(-c2ccc(OC)cc2)o1

conformer  shape                                                                         ΔE (eV)
1          C1-O2-C3-C4 -64°; O2-C3-C4-C5 115°; C6-C7-C8-C9 -173°; C10-C11-O12-C13 0°     0.000
2          C1-O2-C3-C4 -63°; O2-C3-C4-C5 115°; C6-C7-C8-C9 -175°; C10-C11-O12-C13 179°   0.009
3          C1-O2-C3-C4 -65°; O2-C3-C4-C5 110°; C6-C7-C8-C9 -178°; C10-C11-O12-C13 -179°  0.009
4          C1-O2-C3-C4 66°; O2-C3-C4-C5 87°; C6-C7-C8-C9 -174°; C10-C11-O12-C13 0°       0.016

## CC[C@@H]1[C@@H](Oc2ncnc(C(F)F)n2)COCN1P(C)C

conformer  shape                                                                                                                                                            ΔE (eV)
1          C1-C2-C3-C4 -177°; C3-C4-O5-C6 -156°; C4-O5-C6-N7 178°; N9-C10-C11-F12 -125°; C17-N18-P19-C20 -36°; C2 on C3 equatorial; O5 on C4 equatorial; P19 on N18 axial   0.000
2          C1-C2-C3-C4 -86°; C3-C4-O5-C6 -154°; C4-O5-C6-N7 -2°; N9-C10-C11-F12 62°; C17-N18-P19-C20 67°; C2 on C3 equatorial; O5 on C4 equatorial; P19 on N18 axial        0.100
3          C1-C2-C3-C4 57°; C3-C4-O5-C6 -153°; C4-O5-C6-N7 -2°; N9-C10-C11-F12 -57°; C17-N18-P19-C20 -62°; C2 on C3 equatorial; O5 on C4 equatorial; P19 on N18 equatorial  0.136
4          C1-C2-C3-C4 -56°; C3-C4-O5-C6 -155°; C4-O5-C6-N7 -180°; N9-C10-C11-F12 126°; C17-N18-P19-C20 106°                                                                0.178
5          C1-C2-C3-C4 -177°; C3-C4-O5-C6 57°; C4-O5-C6-N7 -177°; N9-C10-C11-F12 80°; C17-N18-P19-C20 -35°; C2 on C3 equatorial; O5 on C4 equatorial; P19 on N18 axial      0.192